Conformers (computed, gas phase, atoms numbered as in the SMILES, hydrogens last, machine-learned potential, ±0.4 kJ/mol)

OCC/C=C\C[SiH3]:

conformer	shape	ΔE (kJ/mol)
1	H8-O1-C2-C3 -54°; O1-C2-C3-C4 62°; C2-C3-C4-C5 -100°; C4-C5-C6-Si7 -92°	0.0
2	H8-O1-C2-C3 59°; O1-C2-C3-C4 -65°; C2-C3-C4-C5 101°; C4-C5-C6-Si7 -117°	0.7
3	H8-O1-C2-C3 68°; O1-C2-C3-C4 -59°; C2-C3-C4-C5 -99°; C4-C5-C6-Si7 103°	6.7
4	H8-O1-C2-C3 179°; O1-C2-C3-C4 -177°; C2-C3-C4-C5 -99°; C4-C5-C6-Si7 -95°	7.3
5	H8-O1-C2-C3 -65°; O1-C2-C3-C4 -179°; C2-C3-C4-C5 98°; C4-C5-C6-Si7 95°	7.5

19
OCC/C=C\C[SiH3] conformer 1, 0.0 kJ/mol
O -1.912 1.509 -0.921
C -0.716 2.262 -0.835
C 0.414 1.463 -0.192
C 0.738 0.247 -1.006
C 0.319 -1.000 -0.753
C -0.481 -1.442 0.436
Si 0.658 -2.008 1.817
H -1.696 0.690 -1.376
H -0.952 3.136 -0.231
H -0.406 2.609 -1.826
H 0.121 1.190 0.822
H 1.296 2.102 -0.117
H 1.327 0.411 -1.902
H 0.626 -1.783 -1.437
H -1.134 -2.273 0.162
H -1.120 -0.643 0.810
H -0.116 -2.522 2.966
H 1.547 -3.078 1.322
H 1.486 -0.870 2.262

19
OCC/C=C\C[SiH3] conformer 2, 0.7 kJ/mol
O -0.142 -2.074 0.399
C 1.141 -2.050 -0.199
C 1.720 -0.640 -0.255
C 0.916 0.250 -1.152
C 0.011 1.163 -0.777
C -0.412 1.498 0.620
Si -2.227 1.102 0.892
H -0.715 -1.499 -0.116
H 1.770 -2.689 0.418
H 1.108 -2.479 -1.206
H 1.765 -0.245 0.760
H 2.744 -0.703 -0.630
H 1.077 0.118 -2.216
H -0.488 1.721 -1.563
H 0.180 0.966 1.363
H -0.286 2.569 0.803
H -2.634 1.433 2.271
H -2.480 -0.332 0.642
H -3.046 1.888 -0.054

19
OCC/C=C\C[SiH3] conformer 3, 6.7 kJ/mol
O 2.555 1.565 -0.518
C 1.804 1.056 0.573
C 1.568 -0.448 0.471
C 0.828 -0.824 -0.778
C -0.481 -1.082 -0.881
C -1.494 -1.047 0.220
Si -2.529 0.518 0.136
H 2.012 1.492 -1.305
H 2.388 1.281 1.464
H 0.845 1.575 0.655
H 2.538 -0.948 0.482
H 1.023 -0.770 1.360
H 1.418 -0.879 -1.686
H -0.870 -1.319 -1.865
H -2.169 -1.901 0.139
H -1.027 -1.097 1.205
H -3.604 0.487 1.149
H -3.135 0.648 -1.204
H -1.670 1.694 0.384

19
OCC/C=C\C[SiH3] conformer 4, 7.3 kJ/mol
O -3.077 1.258 0.521
C -1.796 1.535 -0.027
C -0.765 0.803 0.812
C 0.626 1.095 0.335
C 1.355 0.306 -0.462
C 0.947 -1.038 -0.984
Si 1.618 -2.405 0.115
H -3.735 1.733 0.012
H -1.732 1.193 -1.064
H -1.590 2.609 -0.012
H -0.881 1.122 1.849
H -0.982 -0.264 0.781
H 1.056 2.041 0.643
H 2.351 0.637 -0.733
H -0.137 -1.138 -1.041
H 1.335 -1.184 -1.994
H 1.325 -3.735 -0.459
H 0.999 -2.311 1.452
H 3.080 -2.257 0.255

OCC/C=C/Cc1ccc(C(F)(F)F)cc1:

conformer	shape	ΔE (kJ/mol)
1	H17-O1-C2-C3 -48°; O1-C2-C3-C4 64°; C2-C3-C4-C5 -104°; C4-C5-C6-C7 -115°; C5-C6-C7-C8 -113°	0.0
2	H17-O1-C2-C3 -49°; O1-C2-C3-C4 64°; C2-C3-C4-C5 -105°; C4-C5-C6-C7 -117°; C5-C6-C7-C8 79°	0.2
3	H17-O1-C2-C3 -48°; O1-C2-C3-C4 63°; C2-C3-C4-C5 -107°; C4-C5-C6-C7 -119°; C5-C6-C7-C8 74°	0.2
4	H17-O1-C2-C3 49°; O1-C2-C3-C4 -63°; C2-C3-C4-C5 109°; C4-C5-C6-C7 -115°; C5-C6-C7-C8 -100°	1.4
5	H17-O1-C2-C3 178°; O1-C2-C3-C4 -62°; C2-C3-C4-C5 -118°; C4-C5-C6-C7 -117°; C5-C6-C7-C8 77°	5.0

OCC/C=C\Cc1ccc(C(F)(F)F)cc1:

conformer	shape	ΔE (kJ/mol)
1	H17-O1-C2-C3 58°; O1-C2-C3-C4 -62°; C2-C3-C4-C5 102°; C4-C5-C6-C7 -123°; C5-C6-C7-C8 -83°	0.0
2	H17-O1-C2-C3 179°; O1-C2-C3-C4 -67°; C2-C3-C4-C5 117°; C4-C5-C6-C7 -119°; C5-C6-C7-C8 -118°	4.9
3	H17-O1-C2-C3 -178°; O1-C2-C3-C4 -175°; C2-C3-C4-C5 -112°; C4-C5-C6-C7 -112°; C5-C6-C7-C8 79°	10.5
4	H17-O1-C2-C3 65°; O1-C2-C3-C4 179°; C2-C3-C4-C5 -112°; C4-C5-C6-C7 115°; C5-C6-C7-C8 -85°	10.8
5	H17-O1-C2-C3 64°; O1-C2-C3-C4 -179°; C2-C3-C4-C5 -110°; C4-C5-C6-C7 120°; C5-C6-C7-C8 93°	10.9

OCC/C=C/Cc1ccccc1:

conformer	shape	ΔE (kJ/mol)
1	H13-O1-C2-C3 -48°; O1-C2-C3-C4 63°; C2-C3-C4-C5 -108°; C4-C5-C6-C7 -3°; C5-C6-C7-C8 -89°	0.0
2	H13-O1-C2-C3 48°; O1-C2-C3-C4 -63°; C2-C3-C4-C5 109°; C4-C5-C6-C7 -116°; C5-C6-C7-C8 -101°	1.6
3	H13-O1-C2-C3 -52°; O1-C2-C3-C4 65°; C2-C3-C4-C5 15°; C4-C5-C6-C7 118°; C5-C6-C7-C8 -75°	5.7
4	H13-O1-C2-C3 177°; O1-C2-C3-C4 -63°; C2-C3-C4-C5 -120°; C4-C5-C6-C7 -119°; C5-C6-C7-C8 -98°	6.6

OCC/C=C\c1ccccc1:

conformer	shape	ΔE (kJ/mol)
1	H12-O1-C2-C3 -57°; O1-C2-C3-C4 61°; C2-C3-C4-C5 -111°; C4-C5-C6-C7 40°	0.0
2	H12-O1-C2-C3 -48°; O1-C2-C3-C4 66°; C2-C3-C4-C5 -116°; C4-C5-C6-C7 -44°	3.9
3	H12-O1-C2-C3 -177°; O1-C2-C3-C4 67°; C2-C3-C4-C5 -117°; C4-C5-C6-C7 44°	5.5
4	H12-O1-C2-C3 176°; O1-C2-C3-C4 -65°; C2-C3-C4-C5 -138°; C4-C5-C6-C7 142°	6.2
5	H12-O1-C2-C3 79°; O1-C2-C3-C4 -62°; C2-C3-C4-C5 -126°; C4-C5-C6-C7 139°	8.7

OCCC/C=C/C(F)(F)F:

conformer	shape	ΔE (kJ/mol)
1	H11-O1-C2-C3 178°; O1-C2-C3-C4 -62°; C2-C3-C4-C5 180°; C3-C4-C5-C6 119°; C5-C6-C7-F8 -1°	0.0
2	H11-O1-C2-C3 -177°; O1-C2-C3-C4 -61°; C2-C3-C4-C5 -178°; C3-C4-C5-C6 -116°; C5-C6-C7-F8 -121°	0.3
3	H11-O1-C2-C3 -179°; O1-C2-C3-C4 62°; C2-C3-C4-C5 178°; C3-C4-C5-C6 1°; C5-C6-C7-F8 -120°	0.4
4	H11-O1-C2-C3 -68°; O1-C2-C3-C4 -58°; C2-C3-C4-C5 -67°; C3-C4-C5-C6 114°; C5-C6-C7-F8 0°	0.6
5	H11-O1-C2-C3 69°; O1-C2-C3-C4 61°; C2-C3-C4-C5 -179°; C3-C4-C5-C6 1°; C5-C6-C7-F8 -1°	1.6

19
OCCC/C=C/C(F)(F)F conformer 1, 0.0 kJ/mol
O -2.757 -1.489 1.183
C -1.445 -2.035 1.211
C -0.462 -0.893 1.081
C -0.618 -0.137 -0.237
C 0.355 0.990 -0.338
C 1.289 1.089 -1.279
C 2.267 2.210 -1.340
F 2.100 3.105 -0.363
F 2.180 2.873 -2.504
F 3.529 1.760 -1.254
H -3.388 -2.207 1.240
H -1.270 -2.568 2.149
H -1.306 -2.741 0.386
H -0.607 -0.208 1.918
H 0.551 -1.293 1.160
H -1.635 0.252 -0.296
H -0.481 -0.822 -1.076
H 0.299 1.759 0.424
H 1.400 0.354 -2.065

19
OCCC/C=C/C(F)(F)F conformer 2, 0.3 kJ/mol
O -2.639 -1.168 1.255
C -1.454 -1.230 2.037
C -0.434 -0.312 1.402
C -0.080 -0.736 -0.023
C 0.959 0.155 -0.620
C 0.755 0.927 -1.683
C 1.801 1.823 -2.249
F 1.400 3.103 -2.247
F 2.071 1.511 -3.526
F 2.955 1.770 -1.578
H -3.308 -1.715 1.668
H -1.067 -2.254 2.067
H -1.652 -0.910 3.063
H -0.830 0.704 1.392
H 0.465 -0.304 2.023
H 0.299 -1.762 -0.001
H -0.979 -0.734 -0.638
H 1.929 0.181 -0.135
H -0.190 0.950 -2.208

19
OCCC/C=C/C(F)(F)F conformer 3, 0.4 kJ/mol
O -1.880 -1.117 -2.392
C -1.491 0.236 -2.193
C -0.861 0.341 -0.823
C 0.395 -0.506 -0.704
C 1.099 -0.429 0.612
C 0.708 0.296 1.656
C 1.463 0.331 2.938
F 0.707 -0.093 3.963
F 1.847 1.581 3.242
F 2.564 -0.425 2.922
H -2.272 -1.198 -3.262
H -2.358 0.898 -2.254
H -0.772 0.544 -2.959
H -0.627 1.391 -0.632
H -1.595 0.028 -0.078
H 0.148 -1.550 -0.907
H 1.106 -0.218 -1.485
H 2.004 -1.017 0.706
H -0.182 0.908 1.650

19
OCCC/C=C/C(F)(F)F conformer 4, 0.6 kJ/mol
O -1.656 0.166 -1.988
C -0.754 -0.892 -1.693
C -1.025 -1.525 -0.339
C -0.949 -0.518 0.811
C 0.439 -0.001 1.009
C 0.799 1.261 0.793
C 2.193 1.748 0.981
F 3.034 0.788 1.377
F 2.686 2.262 -0.156
F 2.250 2.726 1.897
H -2.529 -0.211 -2.111
H 0.236 -0.440 -1.709
H -0.784 -1.655 -2.475
H -0.306 -2.333 -0.180
H -2.016 -1.984 -0.349
H -1.280 -1.005 1.731
H -1.628 0.310 0.611
H 1.193 -0.712 1.326
H 0.096 2.013 0.462